Computed reaction energies (gas phase, 298.15 K, machine-learned potential, ±0.8 kcal/mol)

reaction: ΔH (kcal/mol); ΔG (kcal/mol)
CSc1cocc1Cc1ccccc1 + ClCl (chlorine) -> CSc1cocc1Cc1ccccc1Cl + Cl (hydrogen chloride): -29.3; -28.3
CSc1cocc1Cc1ccccc1 + O[N+](=O)[O-] (nitric acid) -> CSc1cocc1Cc1ccccc1[N+](=O)[O-] + O (water): -28.8; -26.7
CSc1cocc1Cc1ccccc1 + ClCl (chlorine) -> CSc1cocc1C(Cl)c1ccccc1 + Cl (hydrogen chloride): -28.3; -27.6
CSc1cocc1Cc1ccccc1 + ClCl (chlorine) -> ClCSc1cocc1Cc1ccccc1 + Cl (hydrogen chloride): -28.2; -27.3